**Proton affinities, calculated (isolated molecules, 298.15 K, from a machine-learned potential, ±0.5 kcal/mol)**

C=CC=NCC(=O)O

ion formed         atom  proton affinity (kcal/mol)
C=CC=[NH+]CC(=O)O  N     222.8

CC(C)COCC=O

ion formed       atom  proton affinity (kcal/mol)
CC(C)C[OH+]CC=O  O     197.7
CC(C)COCC=[OH+]  O     195.1

CC(N)(C#N)C=O

ion formed          atom  proton affinity (kcal/mol)
CC([NH3+])(C#N)C=O  N     201.5
CC(N)(C#[NH+])C=O   N     188.4

NC1C=CCC1

ion formed      atom  proton affinity (kcal/mol)
[NH3+]C1C=CCC1  N     222.1

CC(C)CCCOO

ion formed       atom  proton affinity (kcal/mol)
CC(C)CCC[OH+]O   O     185.1
CC(C)CCCO[OH2+]  O     175.5